**Proton affinities, calculated (gas phase, 298.15 K, machine-learned potential, ±0.7 kcal/mol)**

**CP(C)c1nncc([Si](C)(C)CF)c1C(F)(F)F**

ion formed: atom, proton affinity (kcal/mol)
- C[PH+](C)c1nncc([Si](C)(C)CF)c1C(F)(F)F: P, 226.7
- CP(C)c1[nH+]ncc([Si](C)(C)CF)c1C(F)(F)F: N, 225.2
- CP(C)c1n[nH+]cc([Si](C)(C)CF)c1C(F)(F)F: N, 223.6

**CP(C)c1nnccc1C#Cc1c(S)coc1C=O**

- C[PH+](C)c1nnccc1C#Cc1c(S)coc1C=O: P, 232.8
- CP(C)c1[nH+]nccc1C#Cc1c(S)coc1C=O: N, 228.7
- CP(C)c1n[nH+]ccc1C#Cc1c(S)coc1C=O: N, 227.9
- CP(C)c1nnccc1C#Cc1c(S)coc1C=[OH+]: O, 213.2